Proton affinities (calculated, gas phase, 298.15 K, machine-learned potential, ±0.02 eV):

COC(=O)C1COC(Cl)C1:

ion formed              atom  proton affinity (eV)
COC(=[OH+])C1COC(Cl)C1  O     8.683
COC(=O)C1C[OH+]C(Cl)C1  O     8.125
C[OH+]C(=O)C1COC(Cl)C1  O     8.012

COC(=O)C1COC(N(C)C)C1:

ion formed                 atom  proton affinity (eV)
COC(=O)C1COC([NH+](C)C)C1  N     10.429

COC(=O)C1COC(NC(C)=O)C1:

ion formed                   atom  proton affinity (eV)
COC(=O)C1COC(NC(C)=[OH+])C1  O     9.679

COC(=O)C1COC(OC(C)=O)C1:

ion formed                   atom  proton affinity (eV)
COC(=O)C1COC(OC(C)=[OH+])C1  O     9.191
COC(=[OH+])C1COC(OC(C)=O)C1  O     8.856
COC(=O)C1C[OH+]C(OC(C)=O)C1  O     8.810

COC(=O)C1COC(OC)C1:

ion formed              atom  proton affinity (eV)
COC(=O)C1COC([OH+]C)C1  O     9.261
COC(=O)C1C[OH+]C(OC)C1  O     8.954

COC(=O)C1COC(S)C1:

ion formed             atom  proton affinity (eV)
COC(=[OH+])C1COC(S)C1  O     8.928
COC(=O)C1C[OH+]C(S)C1  O     8.362
C[OH+]C(=O)C1COC(S)C1  O     8.243

COC(=O)C1COC(SC)C1:

ion formed              atom  proton affinity (eV)
COC(=[OH+])C1COC(SC)C1  O     8.831
COC(=O)C1COC([SH+]C)C1  S     8.825
COC(=O)C1C[OH+]C(SC)C1  O     8.793

COC(=O)C1COC([N+](=O)[O-])C1:

ion formed                        atom  proton affinity (eV)
COC(=[OH+])C1COC([N+](=O)[O-])C1  O     8.477
COC(=O)C1C[OH+]C([N+](=O)[O-])C1  O     8.113